**Conformers (computed, isolated molecules, atoms numbered as in the SMILES, hydrogens last, ±0.1 kcal/mol)**

C#Cc1cc(C2CC2)oc1F:

conformer	shape	relative energy (kcal/mol)
1	C4-C5-C6-C7 93°	0.00
2	C4-C5-C6-C7 -33°	1.27

N#Cc1ccc(CC(=O)/C=C(\O)C(F)(F)F)cc1:

conformer	shape	relative energy (kcal/mol)
1	C5-C6-C7-C8 -114°; C6-C7-C8-O9 -109°; C7-C8-C10-C11 -179°; C10-C11-O12-H24 0°; C10-C11-C13-F14 118°; hydrogen bond O12-H···O9 1.68 Å	0.00
2	C5-C6-C7-C8 -109°; C6-C7-C8-O9 -99°; C7-C8-C10-C11 -176°; C10-C11-O12-H24 0°; C10-C11-C13-F14 4°; hydrogen bond O12-H···O9 1.68 Å	0.05
3	C5-C6-C7-C8 -115°; C6-C7-C8-O9 -121°; C7-C8-C10-C11 179°; C10-C11-O12-H24 0°; C10-C11-C13-F14 0°; hydrogen bond O12-H···O9 1.68 Å	0.07
4	C5-C6-C7-C8 101°; C6-C7-C8-O9 4°; C7-C8-C10-C11 -179°; C10-C11-O12-H24 0°; C10-C11-C13-F14 121°; hydrogen bond O12-H···O9 1.69 Å	0.56
5	C5-C6-C7-C8 -92°; C6-C7-C8-O9 -176°; C7-C8-C10-C11 179°; C10-C11-O12-H24 0°; C10-C11-C13-F14 -122°; hydrogen bond O12-H···O9 1.66 Å	0.63

Cc1ccc(/C=C(/O)C[N+](=O)[O-])cc1:

conformer	shape	relative energy (kcal/mol)
1	C4-C5-C6-C7 -137°; C6-C7-O8-H21 156°; C6-C7-C9-N10 -118°; C7-C9-N10-O11 -62°; hydrogen bond O8-H···O11 2.05 Å	0.00
2	C4-C5-C6-C7 -138°; C6-C7-O8-H21 155°; C6-C7-C9-N10 -117°; C7-C9-N10-O11 119°; hydrogen bond O8-H···O12 2.05 Å	0.03
3	C4-C5-C6-C7 -132°; C6-C7-O8-H21 -158°; C6-C7-C9-N10 124°; C7-C9-N10-O11 -122°; hydrogen bond O8-H···O12 1.92 Å	0.92
4	C4-C5-C6-C7 47°; C6-C7-O8-H21 10°; C6-C7-C9-N10 -112°; C7-C9-N10-O11 32°	0.98
5	C4-C5-C6-C7 54°; C6-C7-O8-H21 -5°; C6-C7-C9-N10 117°; C7-C9-N10-O11 -40°	2.39

Cc1ccc(/C=C(\O)C[N+](=O)[O-])cc1:

conformer	shape	relative energy (kcal/mol)
1	C4-C5-C6-C7 -3°; C6-C7-O8-H21 -160°; C6-C7-C9-N10 123°; C7-C9-N10-O11 58°; hydrogen bond O8-H···O11 1.95 Å	0.00
2	C4-C5-C6-C7 -177°; C6-C7-O8-H21 160°; C6-C7-C9-N10 -123°; C7-C9-N10-O11 123°; hydrogen bond O8-H···O12 1.95 Å	0.02
3	C4-C5-C6-C7 138°; C6-C7-O8-H21 -10°; C6-C7-C9-N10 114°; C7-C9-N10-O11 -42°	1.56
4	C4-C5-C6-C7 -136°; C6-C7-O8-H21 2°; C6-C7-C9-N10 115°; C7-C9-N10-O11 -35°	1.57
5	C4-C5-C6-C7 -44°; C6-C7-O8-H21 -6°; C6-C7-C9-N10 -5°; C7-C9-N10-O11 -92°	2.63